Relaxed molecules, calculated positions (Å). Atoms in the order of the SMILES, hydrogens last

23
C10H9ClO3
O 2.141 -0.341 -4.771
C 2.170 0.451 -3.886
Cl 3.184 1.911 -4.007
C 1.430 0.393 -2.609
C 0.602 -0.628 -2.386
C -0.234 -0.793 -1.153
O -1.585 -0.948 -1.497
O -0.014 0.311 -0.321
C -0.373 0.193 1.002
C -1.197 -0.811 1.498
C -1.480 -0.838 2.863
C -0.964 0.125 3.718
C -0.153 1.133 3.202
C 0.145 1.169 1.849
H 1.580 1.183 -1.891
H 0.482 -1.400 -3.135
H 0.037 -1.714 -0.632
H -1.852 -0.170 -1.995
H -1.641 -1.542 0.840
H -2.120 -1.616 3.250
H -1.193 0.096 4.774
H 0.256 1.890 3.856
H 0.779 1.939 1.433

Bonds of each atom but hydrogen, with their lengths:
O1: C2 1.188
C2: O1 1.188, Cl3 1.782, C4 1.477
Cl3: C2 1.782
C4: C2 1.477, C5 1.333, H15 1.078
C5: C4 1.333, C6 1.499, H16 1.082
C6: C5 1.499, O7 1.403, O8 1.400, H17 1.092
O7: C6 1.403, H18 0.962
O8: C6 1.400, C9 1.376
C9: O8 1.376, C10 1.390, C14 1.392
C10: C9 1.390, C11 1.394, H19 1.079
C11: C10 1.394, C12 1.387, H20 1.079
C12: C11 1.387, C13 1.393, H21 1.081
C13: C12 1.393, C14 1.386, H22 1.081
C14: C9 1.392, C13 1.386, H23 1.081

Double bonds: O1=C2, C4=C5
Aromatic bonds: C9:C10, C9:C14, C10:C11, C11:C12, C12:C13, C13:C14

SMILES: O=C(Cl)/C=C/[C@H](O)Oc1ccccc1


33
C13H17FO2
C 1.912 -2.529 -1.811
C 1.326 -1.424 -0.935
C -0.198 -1.523 -0.930
C 1.855 -1.555 0.491
C 1.773 -0.098 -1.538
O 1.289 1.014 -0.764
C 0.241 1.695 -1.258
O -0.253 1.513 -2.340
C -0.271 2.681 -0.234
C -1.107 1.937 0.778
C -2.439 1.635 0.497
C -3.204 0.889 1.385
C -2.614 0.449 2.556
F -3.347 -0.271 3.421
C -1.295 0.728 2.868
C -0.546 1.475 1.967
H 1.535 -2.463 -2.832
H 1.642 -3.507 -1.414
H 3.001 -2.469 -1.844
H -0.643 -0.765 -0.283
H -0.605 -1.397 -1.933
H -0.504 -2.500 -0.553
H 1.458 -0.764 1.126
H 1.559 -2.514 0.916
H 2.945 -1.498 0.509
H 2.860 -0.019 -1.511
H 1.422 0.005 -2.562
H -0.867 3.423 -0.758
H 0.572 3.167 0.254
H -2.878 1.977 -0.431
H -4.237 0.648 1.181
H -0.876 0.366 3.794
H 0.490 1.694 2.188

Bonds of each atom but hydrogen, with their lengths:
C1: C2 1.527, H17 1.090, H18 1.089, H19 1.091
C2: C1 1.527, C3 1.527, C4 1.527, C5 1.524
C3: C2 1.527, H20 1.091, H21 1.090, H22 1.091
C4: C2 1.527, H23 1.089, H24 1.090, H25 1.092
C5: C2 1.524, O6 1.439, H26 1.090, H27 1.087
O6: C5 1.439, C7 1.344
C7: O6 1.344, O8 1.203, C9 1.511
O8: C7 1.203
C9: C7 1.511, C10 1.509, H28 1.086, H29 1.089
C10: C9 1.509, C11 1.394, C16 1.394
C11: C10 1.394, C12 1.389, H30 1.082
C12: C11 1.389, C13 1.383, H31 1.080
C13: C12 1.383, F14 1.343, C15 1.384
F14: C13 1.343
C15: C13 1.384, C16 1.390, H32 1.079
C16: C10 1.394, C15 1.390, H33 1.082

Double bond: C7=O8
Aromatic bonds: C10:C11, C10:C16, C11:C12, C12:C13, C13:C15, C15:C16

SMILES: CC(C)(C)COC(=O)Cc1ccc(F)cc1


24
C9H9ClN2O3
O -0.583 -2.524 -0.217
C 0.437 -2.045 0.244
C 1.762 -2.728 -0.091
N 2.814 -2.573 0.951
O 3.267 -1.445 1.122
O 3.156 -3.565 1.566
N 0.493 -0.940 1.008
C -0.707 -0.169 1.302
C -0.968 0.912 0.285
C -1.490 0.584 -0.969
C -1.714 1.570 -1.920
C -1.415 2.892 -1.611
Cl -1.704 4.125 -2.791
C -0.896 3.240 -0.373
C -0.676 2.242 0.570
H 2.165 -2.289 -1.001
H 1.578 -3.787 -0.213
H 1.399 -0.549 1.211
H -1.534 -0.874 1.329
H -0.590 0.266 2.292
H -1.718 -0.449 -1.194
H -2.124 1.323 -2.888
H -0.673 4.274 -0.154
H -0.277 2.510 1.540

Bonds of each atom but hydrogen, with their lengths:
O1: C2 1.218
C2: O1 1.218, C3 1.528, N7 1.345
C3: C2 1.528, N4 1.489, H16 1.088, H17 1.082
N4: C3 1.489, O5 1.228, O6 1.216
O5: N4 1.228
O6: N4 1.216
N7: C2 1.345, C8 1.456, H18 1.007
C8: N7 1.456, C9 1.507, H19 1.087, H20 1.088
C9: C8 1.507, C10 1.397, C15 1.391
C10: C9 1.397, C11 1.388, H21 1.082
C11: C10 1.388, C12 1.390, H22 1.080
C12: C11 1.390, Cl13 1.731, C14 1.387
Cl13: C12 1.731
C14: C12 1.387, C15 1.391, H23 1.080
C15: C9 1.391, C14 1.391, H24 1.083

Double bonds: O1=C2, N4=O5
Aromatic bonds: C9:C10, C9:C15, C10:C11, C11:C12, C12:C14, C14:C15

SMILES: O=C(C[N+](=O)[O-])NCc1ccc(Cl)cc1